**Bond lengths and angles, calculated (gas phase, atoms numbered as in the SMILES, hydrogens last)**

NS(=O)(=O)[C@@H]1SCS[C@H]2CCCC[C@@H]21:

{"bond": "N1-S2", "length_angstrom": 1.630}
{"bond": "S2=O3", "length_angstrom": 1.428}
{"bond": "S2=O4", "length_angstrom": 1.428}
{"bond": "S2-C5", "length_angstrom": 1.813}
{"bond": "C5-S6", "length_angstrom": 1.807}
{"bond": "S6-C7", "length_angstrom": 1.807}
{"bond": "C7-S8", "length_angstrom": 1.790}
{"bond": "S8-C9", "length_angstrom": 1.816}
{"bond": "C9-C10", "length_angstrom": 1.531}
{"bond": "C10-C11", "length_angstrom": 1.522}
{"bond": "C11-C12", "length_angstrom": 1.521}
{"bond": "C12-C13", "length_angstrom": 1.522}
{"bond": "C13-C14", "length_angstrom": 1.535}
{"bond": "C14-C5", "length_angstrom": 1.544}
{"bond": "C14-C9", "length_angstrom": 1.533}

{"angle": "N1-S2-O3", "value_degrees": 107.3}
{"angle": "N1-S2-O4", "value_degrees": 105.5}
{"angle": "N1-S2-C5", "value_degrees": 106.1}
{"angle": "O3-S2-O4", "value_degrees": 121.2}
{"angle": "O3-S2-C5", "value_degrees": 107.1}
{"angle": "O4-S2-C5", "value_degrees": 108.7}
{"angle": "S2-C5-S6", "value_degrees": 110.3}
{"angle": "S2-C5-C14", "value_degrees": 115.2}
{"angle": "S6-C5-C14", "value_degrees": 114.6}
{"angle": "C5-S6-C7", "value_degrees": 100.7}
{"angle": "S6-C7-S8", "value_degrees": 113.7}
{"angle": "C7-S8-C9", "value_degrees": 100.5}
{"angle": "S8-C9-C10", "value_degrees": 104.4}
{"angle": "S8-C9-C14", "value_degrees": 113.4}

NS(=O)(=O)[C@@H]1c2cnccc2CCCC[C@H]1C(=O)n1nncc1Br:

{"bond": "N1-S2", "length_angstrom": 1.636}
{"bond": "S2=O3", "length_angstrom": 1.432}
{"bond": "S2=O4", "length_angstrom": 1.429}
{"bond": "S2-C5", "length_angstrom": 1.809}
{"bond": "C5-C6", "length_angstrom": 1.508}
{"bond": "C6:C7", "length_angstrom": 1.396}
{"bond": "C7:N8", "length_angstrom": 1.332}
{"bond": "N8:C9", "length_angstrom": 1.334}
{"bond": "C9:C10", "length_angstrom": 1.388}
{"bond": "C10:C11", "length_angstrom": 1.392}
{"bond": "C11-C12", "length_angstrom": 1.500}
{"bond": "C12-C13", "length_angstrom": 1.547}
{"bond": "C13-C14", "length_angstrom": 1.526}
{"bond": "C14-C15", "length_angstrom": 1.529}
{"bond": "C15-C16", "length_angstrom": 1.542}
{"bond": "C16-C17", "length_angstrom": 1.520}
{"bond": "C17=O18", "length_angstrom": 1.199}
{"bond": "C17-N19", "length_angstrom": 1.424}
{"bond": "N19:N20", "length_angstrom": 1.365}
{"bond": "N20:N21", "length_angstrom": 1.290}
{"bond": "N21:C22", "length_angstrom": 1.365}
{"bond": "C22:C23", "length_angstrom": 1.365}
{"bond": "C23-Br24", "length_angstrom": 1.846}
{"bond": "C16-C5", "length_angstrom": 1.539}
{"bond": "C23:N19", "length_angstrom": 1.366}
{"bond": "C11:C6", "length_angstrom": 1.402}

{"angle": "N1-S2-O3", "value_degrees": 107.9}
{"angle": "N1-S2-O4", "value_degrees": 108.3}
{"angle": "N1-S2-C5", "value_degrees": 102.8}
{"angle": "O3-S2-O4", "value_degrees": 120.9}
{"angle": "O3-S2-C5", "value_degrees": 106.9}
{"angle": "O4-S2-C5", "value_degrees": 108.7}
{"angle": "S2-C5-C6", "value_degrees": 109.1}
{"angle": "S2-C5-C16", "value_degrees": 106.9}
{"angle": "C6-C5-C16", "value_degrees": 120.0}
{"angle": "C5-C6-C7", "value_degrees": 116.6}
{"angle": "C5-C6-C11", "value_degrees": 125.2}
{"angle": "C7-C6-C11", "value_degrees": 118.1}
{"angle": "C6-C7-N8", "value_degrees": 125.1}
{"angle": "C7-N8-C9", "value_degrees": 116.3}

NS(=O)(=O)[C@@H]1c2nccnc2CC[C@@H]2CCN[C@@H]21:

{"bond": "N1-S2", "length_angstrom": 1.627}
{"bond": "S2=O3", "length_angstrom": 1.428}
{"bond": "S2=O4", "length_angstrom": 1.424}
{"bond": "S2-C5", "length_angstrom": 1.808}
{"bond": "C5-C6", "length_angstrom": 1.510}
{"bond": "C6:N7", "length_angstrom": 1.332}
{"bond": "N7:C8", "length_angstrom": 1.334}
{"bond": "C8:C9", "length_angstrom": 1.384}
{"bond": "C9:N10", "length_angstrom": 1.334}
{"bond": "N10:C11", "length_angstrom": 1.333}
{"bond": "C11-C12", "length_angstrom": 1.499}
{"bond": "C12-C13", "length_angstrom": 1.534}
{"bond": "C13-C14", "length_angstrom": 1.528}
{"bond": "C14-C15", "length_angstrom": 1.534}
{"bond": "C15-C16", "length_angstrom": 1.552}
{"bond": "C16-N17", "length_angstrom": 1.479}
{"bond": "N17-C18", "length_angstrom": 1.466}
{"bond": "C18-C5", "length_angstrom": 1.530}
{"bond": "C11:C6", "length_angstrom": 1.407}
{"bond": "C18-C14", "length_angstrom": 1.538}

{"angle": "N1-S2-O3", "value_degrees": 107.3}
{"angle": "N1-S2-O4", "value_degrees": 108.0}
{"angle": "N1-S2-C5", "value_degrees": 107.4}
{"angle": "O3-S2-O4", "value_degrees": 121.1}
{"angle": "O3-S2-C5", "value_degrees": 105.2}
{"angle": "O4-S2-C5", "value_degrees": 107.0}
{"angle": "S2-C5-C6", "value_degrees": 113.6}
{"angle": "S2-C5-C18", "value_degrees": 110.6}
{"angle": "C6-C5-C18", "value_degrees": 114.3}
{"angle": "C5-C6-N7", "value_degrees": 119.6}
{"angle": "C5-C6-C11", "value_degrees": 119.2}
{"angle": "N7-C6-C11", "value_degrees": 121.2}
{"angle": "C6-N7-C8", "value_degrees": 117.2}
{"angle": "N7-C8-C9", "value_degrees": 121.5}

NS(=O)(=O)[C@@H]1c2nccnc2CC[C@@H]2CCN[C@H]21:

{"bond": "N1-S2", "length_angstrom": 1.631}
{"bond": "S2=O3", "length_angstrom": 1.429}
{"bond": "S2=O4", "length_angstrom": 1.427}
{"bond": "S2-C5", "length_angstrom": 1.799}
{"bond": "C5-C6", "length_angstrom": 1.511}
{"bond": "C6:N7", "length_angstrom": 1.335}
{"bond": "N7:C8", "length_angstrom": 1.335}
{"bond": "C8:C9", "length_angstrom": 1.384}
{"bond": "C9:N10", "length_angstrom": 1.334}
{"bond": "N10:C11", "length_angstrom": 1.334}
{"bond": "C11-C12", "length_angstrom": 1.499}
{"bond": "C12-C13", "length_angstrom": 1.536}
{"bond": "C13-C14", "length_angstrom": 1.524}
{"bond": "C14-C15", "length_angstrom": 1.545}
{"bond": "C15-C16", "length_angstrom": 1.532}
{"bond": "C16-N17", "length_angstrom": 1.462}
{"bond": "N17-C18", "length_angstrom": 1.456}
{"bond": "C18-C5", "length_angstrom": 1.535}
{"bond": "C11:C6", "length_angstrom": 1.410}
{"bond": "C18-C14", "length_angstrom": 1.534}

{"angle": "N1-S2-O3", "value_degrees": 106.4}
{"angle": "N1-S2-O4", "value_degrees": 107.3}
{"angle": "N1-S2-C5", "value_degrees": 107.2}
{"angle": "O3-S2-O4", "value_degrees": 121.3}
{"angle": "O3-S2-C5", "value_degrees": 106.9}
{"angle": "O4-S2-C5", "value_degrees": 107.1}
{"angle": "S2-C5-C6", "value_degrees": 110.0}
{"angle": "S2-C5-C18", "value_degrees": 108.4}
{"angle": "C6-C5-C18", "value_degrees": 117.9}
{"angle": "C5-C6-N7", "value_degrees": 114.4}
{"angle": "C5-C6-C11", "value_degrees": 124.3}
{"angle": "N7-C6-C11", "value_degrees": 121.3}
{"angle": "C6-N7-C8", "value_degrees": 117.3}
{"angle": "N7-C8-C9", "value_degrees": 121.4}

NS(=O)(=O)[C@@H]1c2nonc2[C@@H]1S(=O)(=O)[C@@H]1CCC[C@@H](O)N1:

{"bond": "N1-S2", "length_angstrom": 1.606}
{"bond": "S2=O3", "length_angstrom": 1.427}
{"bond": "S2=O4", "length_angstrom": 1.422}
{"bond": "S2-C5", "length_angstrom": 1.801}
{"bond": "C5-C6", "length_angstrom": 1.515}
{"bond": "C6:N7", "length_angstrom": 1.296}
{"bond": "N7:O8", "length_angstrom": 1.400}
{"bond": "O8:N9", "length_angstrom": 1.398}
{"bond": "N9:C10", "length_angstrom": 1.297}
{"bond": "C10-C11", "length_angstrom": 1.518}
{"bond": "C11-S12", "length_angstrom": 1.805}
{"bond": "S12=O13", "length_angstrom": 1.441}
{"bond": "S12=O14", "length_angstrom": 1.435}
{"bond": "S12-C15", "length_angstrom": 1.865}
{"bond": "C15-C16", "length_angstrom": 1.523}
{"bond": "C16-C17", "length_angstrom": 1.526}
{"bond": "C17-C18", "length_angstrom": 1.524}
{"bond": "C18-C19", "length_angstrom": 1.516}
{"bond": "C19-O20", "length_angstrom": 1.401}
{"bond": "C19-N21", "length_angstrom": 1.459}
{"bond": "C11-C5", "length_angstrom": 1.603}
{"bond": "N21-C15", "length_angstrom": 1.421}
{"bond": "C10:C6", "length_angstrom": 1.393}

{"angle": "N1-S2-O3", "value_degrees": 108.3}
{"angle": "N1-S2-O4", "value_degrees": 107.4}
{"angle": "N1-S2-C5", "value_degrees": 108.9}
{"angle": "O3-S2-O4", "value_degrees": 122.1}
{"angle": "O3-S2-C5", "value_degrees": 105.5}
{"angle": "O4-S2-C5", "value_degrees": 104.0}
{"angle": "S2-C5-C6", "value_degrees": 116.5}
{"angle": "S2-C5-C11", "value_degrees": 123.4}
{"angle": "C6-C5-C11", "value_degrees": 86.0}
{"angle": "C5-C6-N7", "value_degrees": 154.5}
{"angle": "C5-C6-C10", "value_degrees": 94.1}
{"angle": "N7-C6-C10", "value_degrees": 111.4}
{"angle": "C6-N7-O8", "value_degrees": 102.1}
{"angle": "N7-O8-N9", "value_degrees": 113.2}

NS(=O)(=O)[C@@H]1c2nonc2[C@@H]1S(=O)(=O)[C@H]1CCC[C@@H](O)N1:

{"bond": "N1-S2", "length_angstrom": 1.619}
{"bond": "S2=O3", "length_angstrom": 1.423}
{"bond": "S2=O4", "length_angstrom": 1.429}
{"bond": "S2-C5", "length_angstrom": 1.785}
{"bond": "C5-C6", "length_angstrom": 1.519}
{"bond": "C6:N7", "length_angstrom": 1.296}
{"bond": "N7:O8", "length_angstrom": 1.398}
{"bond": "O8:N9", "length_angstrom": 1.401}
{"bond": "N9:C10", "length_angstrom": 1.297}
{"bond": "C10-C11", "length_angstrom": 1.518}
{"bond": "C11-S12", "length_angstrom": 1.818}
{"bond": "S12=O13", "length_angstrom": 1.447}
{"bond": "S12=O14", "length_angstrom": 1.433}
{"bond": "S12-C15", "length_angstrom": 1.872}
{"bond": "C15-C16", "length_angstrom": 1.524}
{"bond": "C16-C17", "length_angstrom": 1.525}
{"bond": "C17-C18", "length_angstrom": 1.525}
{"bond": "C18-C19", "length_angstrom": 1.517}
{"bond": "C19-O20", "length_angstrom": 1.422}
{"bond": "C19-N21", "length_angstrom": 1.443}
{"bond": "C11-C5", "length_angstrom": 1.603}
{"bond": "N21-C15", "length_angstrom": 1.417}
{"bond": "C10:C6", "length_angstrom": 1.393}

{"angle": "N1-S2-O3", "value_degrees": 107.2}
{"angle": "N1-S2-O4", "value_degrees": 112.1}
{"angle": "N1-S2-C5", "value_degrees": 101.0}
{"angle": "O3-S2-O4", "value_degrees": 120.7}
{"angle": "O3-S2-C5", "value_degrees": 106.7}
{"angle": "O4-S2-C5", "value_degrees": 107.2}
{"angle": "S2-C5-C6", "value_degrees": 116.1}
{"angle": "S2-C5-C11", "value_degrees": 121.9}
{"angle": "C6-C5-C11", "value_degrees": 86.0}
{"angle": "C5-C6-N7", "value_degrees": 154.7}
{"angle": "C5-C6-C10", "value_degrees": 93.9}
{"angle": "N7-C6-C10", "value_degrees": 111.3}
{"angle": "C6-N7-O8", "value_degrees": 102.2}
{"angle": "N7-O8-N9", "value_degrees": 113.1}